Geometry, calculated (gas phase, Å, at the energy minimum):

11
C4HClF3NO
C 1.498 -0.828 -0.403
F -1.468 1.984 0.902
Cl 2.922 -1.351 -1.163
C 0.978 -1.247 0.773
C -0.263 0.255 -0.096
N 0.688 0.144 -0.957
H 1.267 -1.965 1.515
C -1.449 1.172 -0.156
F -2.585 0.474 -0.145
F -1.414 1.906 -1.253
O -0.174 -0.544 0.981

Structure: FC(F)(F)c1nc(Cl)co1

18
C9H6FNO
F 0.047 1.964 -4.098
C -0.387 1.503 -2.943
C 1.810 -1.123 1.501
C -1.645 1.543 -2.455
C 0.092 -0.096 0.162
C 0.873 -1.395 2.493
H -2.588 1.916 -2.798
H -1.878 -0.072 1.017
H -1.183 -1.225 3.089
H 1.176 -1.901 3.399
H 2.841 -1.415 1.634
N 0.467 0.897 -2.074
C 1.424 -0.474 0.336
C -0.296 0.580 -1.068
C -0.848 -0.368 1.156
C -0.454 -1.016 2.319
H 2.138 -0.256 -0.444
O -1.590 0.939 -1.226

Structure: Fc1coc(-c2ccccc2)n1

8
C3H2FNO
H -2.031 0.157 0.487
C 0.033 0.962 0.137
H 1.432 -1.753 -0.588
O -0.473 -1.142 -0.065
N 1.190 0.330 -0.221
F 0.015 2.262 0.337
C -0.992 0.090 0.239
C 0.826 -0.906 -0.324

Structure: Fc1cocn1